Reaction energies, computed (gas phase, 298.15 K, ±3 kJ/mol)

reaction: type; heat of reaction (kJ/mol)
Cc1ccc(-c2ccc(C(F)(F)F)s2)cc1 + O[N+](=O)[O-] -> Cc1ccc(-c2ccc(C(F)(F)F)s2)cc1[N+](=O)[O-] + O: nitration of the aromatic ring with nitric acid; -116
Cc1ccc(-c2ccc(C(F)(F)F)s2)cc1 + ClCl -> Cc1ccc(-c2sc(C(F)(F)F)cc2Cl)cc1 + Cl: chlorination of the aromatic ring; -111
ClN1CCC(Cc2ccccc2)C1 + C -> CC1CCN(Cl)C1 + Cc1ccccc1: exchange of groups with methane; 14
ClN1CCC(Cc2ccccc2)C1 + ClCl -> ClN1CCC(Cl)(Cc2ccccc2)C1 + Cl: chlorination of a saturated carbon; -129
NCC1CCNC1S(N)(=O)=O + ClCl -> NCC1(Cl)CCNC1S(N)(=O)=O + Cl: chlorination of a saturated carbon; -125
NCC1CCNC1S(N)(=O)=O + C -> CC1CCNC1S(N)(=O)=O + CN: exchange of groups with methane; 28
CC(=O)NC1C=CC2=CC=CC21 + Br -> CC(=O)NC1C(Br)CC2=CC=CC21: addition of hydrogen bromide to the C=C bond; -67
CC(=O)NC1C=CC2=CC=CC21 + O -> CC(=O)NC1C(O)CC2=CC=CC21: addition of water to the C=C bond; -47
CCc1nccc(S(C)=O)n1 + O[N+](=O)[O-] -> CCc1nc([N+](=O)[O-])cc(S(C)=O)n1 + O: nitration of the aromatic ring with nitric acid; -107
CCc1nccc(S(C)=O)n1 + ClCl -> CCc1ncc(Cl)c(S(C)=O)n1 + Cl: chlorination of the aromatic ring; -89
CC(O)[Si](C)(C)C + C -> CC + C[Si](C)(C)CO: exchange of groups with methane; 22
CC(O)[Si](C)(C)C + ClCl -> CC(O)[Si](C)(C)CCl + Cl: chlorination of a saturated carbon; -108
CS(=O)(=O)c1cnc(C#N)cn1 + O[N+](=O)[O-] -> CS(=O)(=O)c1ncc(C#N)nc1[N+](=O)[O-] + O: nitration of the aromatic ring with nitric acid; -71
CS(=O)(=O)c1cnc(C#N)cn1 + ClCl -> N#Cc1cnc(S(=O)(=O)CCl)cn1 + Cl: chlorination of a saturated carbon; -95
CSc1ccc(OC(C)=O)s1 + C -> CC + CSc1ccc(OC=O)s1: exchange of groups with methane; 43
CSc1ccc(OC(C)=O)s1 + ClCl -> CSc1ccc(OC(=O)CCl)s1 + Cl: chlorination of a saturated carbon; -93
CS(=O)(=O)c1nc(CO)cs1 + C -> CO + Cc1csc(S(C)(=O)=O)n1: exchange of groups with methane; 17
CS(=O)(=O)c1nc(CO)cs1 + ClCl -> CS(=O)(=O)c1nc(CO)c(Cl)s1 + Cl: chlorination of the aromatic ring; -101
O=Cc1cnc(C(=O)O)nc1 + C#N -> N#CC(O)c1cnc(C(=O)O)nc1: addition of hydrogen cyanide to the carbonyl group; -37
O=Cc1cnc(C(=O)O)nc1 + CN -> CNC(=O)c1ncc(C=O)cn1 + O: condensation of the acid with methylamine; -45
C=Cc1cc2ccc(N)cc2o1 + [H][H] -> CCc1cc2ccc(N)cc2o1: hydrogenation of the C=C bond; -114
C=Cc1cc2ccc(N)cc2o1 + O[N+](=O)[O-] -> C=Cc1cc2cc([N+](=O)[O-])c(N)cc2o1 + O: nitration of the aromatic ring with nitric acid; -133